# Computed reaction energies (gas phase, 298.15 K, ±0.5 kcal/mol)

reaction	type	reaction enthalpy (kcal/mol)
Fc1c[nH]c(S)n1 + chlorine (ClCl) ⇌ Fc1nc(S)[nH]c1Cl + hydrogen chloride (Cl)	chlorination of the aromatic ring	-24.0
Fc1c[nH]c(S)n1 + nitric acid (O[N+](=O)[O-]) ⇌ O=[N+]([O-])c1[nH]c(S)nc1F + water (O)	nitration of the aromatic ring with nitric acid	-25.8
Fc1c[nH]cn1 + chlorine (ClCl) ⇌ Fc1c[nH]c(Cl)n1 + hydrogen chloride (Cl)	chlorination of the aromatic ring	-26.6
Fc1c[nH]cn1 + chlorine (ClCl) ⇌ Fc1nc[nH]c1Cl + hydrogen chloride (Cl)	chlorination of the aromatic ring	-24.1
Fc1nc(Br)c[nH]1 + nitric acid (O[N+](=O)[O-]) ⇌ O=[N+]([O-])c1[nH]c(F)nc1Br + water (O)	nitration of the aromatic ring with nitric acid	-24.7
Fc1nc(Br)c[nH]1 + hydrogen chloride (Cl) ⇌ Fc1nc(Cl)c[nH]1 + hydrogen bromide (Br)	exchange of bromine for chlorine	0.9